# Conformers, calculated (isolated molecules, atoms numbered as in the SMILES, hydrogens last, machine-learned potential, ±0.1 kcal/mol)

## O=C(Oc1ncn[nH]1)[C@@]12OCC[C@@H]3CCCC[C@@]31CCO2

conformer: shape | ΔE (kcal/mol)
1: O1-C2-O3-C4 -1°; C2-O3-C4-N5 178°; O1-C2-C9-O10 -143°; C2 on C9 axial; O21 on C9 equatorial; C14 on C13 equatorial; C17 on C18 axial; C19 on C18 equatorial; C12 on C13 axial; C19 on C18 axial; C9 on C18 equatorial; hydrogen bond N8-H···O1 2.09 Å | 0.00
2: O1-C2-O3-C4 8°; C2-O3-C4-N5 81°; O1-C2-C9-O10 -144°; C2 on C9 axial; O21 on C9 equatorial; C14 on C13 equatorial; C17 on C18 axial; C19 on C18 equatorial; C12 on C13 axial; C19 on C18 axial; C9 on C18 equatorial | 1.22
3: O1-C2-O3-C4 2°; C2-O3-C4-N5 -179°; O1-C2-C9-O10 24°; C2 on C9 axial; O21 on C9 equatorial; C14 on C13 equatorial; C17 on C18 axial; C19 on C18 equatorial; C12 on C13 axial; C19 on C18 axial; C9 on C18 equatorial; hydrogen bond N8-H···O1 2.09 Å | 1.54

## O=C(Oc1ncn[nH]1)[C@@]12OCC[C@H]3CCCC[C@@]31CCO2

1: O1-C2-O3-C4 -1°; C2-O3-C4-N5 178°; O1-C2-C9-O10 -144°; hydrogen bond N8-H···O1 2.08 Å | 0.00
2: O1-C2-O3-C4 2°; C2-O3-C4-N5 173°; O1-C2-C9-O10 -152°; hydrogen bond N8-H···O1 2.08 Å | 1.07
3: O1-C2-O3-C4 -1°; C2-O3-C4-N5 180°; O1-C2-C9-O10 -146°; hydrogen bond N8-H···O1 2.08 Å | 1.12
4: O1-C2-O3-C4 -1°; C2-O3-C4-N5 -178°; O1-C2-C9-O10 29°; hydrogen bond N8-H···O1 2.08 Å | 1.54
5: O1-C2-O3-C4 0°; C2-O3-C4-N5 -177°; O1-C2-C9-O10 30°; hydrogen bond N8-H···O1 2.08 Å | 2.37

## O=C(Oc1ncnc(C(F)F)c1S)c1ccn[nH]1

1: O1-C2-O3-C4 3°; C2-O3-C4-N5 84°; N7-C8-C9-F10 -120°; C8-C12-S13-H21 -7°; O1-C2-C14-C15 -178° | 0.00
2: O1-C2-O3-C4 6°; C2-O3-C4-N5 69°; N7-C8-C9-F10 121°; C8-C12-S13-H21 -5°; O1-C2-C14-C15 178° | 0.01
3: O1-C2-O3-C4 -4°; C2-O3-C4-N5 -82°; N7-C8-C9-F10 131°; C8-C12-S13-H21 -165°; O1-C2-C14-C15 177° | 0.71
4: O1-C2-O3-C4 -4°; C2-O3-C4-N5 -83°; N7-C8-C9-F10 121°; C8-C12-S13-H21 6°; O1-C2-C14-C15 -2° | 0.80
5: O1-C2-O3-C4 5°; C2-O3-C4-N5 83°; N7-C8-C9-F10 111°; C8-C12-S13-H21 165°; O1-C2-C14-C15 5° | 1.80

## O=C(Oc1ncnc2ccccc12)c1ccnc([N+](=O)[O-])n1

1: O1-C2-O3-C4 -140°; C2-O3-C4-N5 30°; O1-C2-C14-C15 22°; N17-C18-N19-O20 141° | 0.00
2: O1-C2-O3-C4 -137°; C2-O3-C4-N5 26°; O1-C2-C14-C15 21°; N17-C18-N19-O20 -139° | 0.26
3: O1-C2-O3-C4 137°; C2-O3-C4-N5 -27°; O1-C2-C14-C15 -21°; N17-C18-N19-O20 -43° | 0.27
4: O1-C2-O3-C4 6°; C2-O3-C4-N5 70°; O1-C2-C14-C15 -5°; N17-C18-N19-O20 132° | 1.16

## O=C(Oc1ncncn1)c1ccc2ccnnc2c1

1: O1-C2-O3-C4 1°; C2-O3-C4-N5 90°; O1-C2-C10-C11 0° | 0.00
2: O1-C2-O3-C4 0°; C2-O3-C4-N5 -92°; O1-C2-C10-C11 -179° | 0.58
3: O1-C2-O3-C4 7°; C2-O3-C4-N5 -115°; O1-C2-C10-C11 179° | 0.60
4: O1-C2-O3-C4 -107°; C2-O3-C4-N5 -174°; O1-C2-C10-C11 13° | 2.27
5: O1-C2-O3-C4 -85°; C2-O3-C4-N5 174°; O1-C2-C10-C11 5° | 2.34

## O=C(Oc1ncncn1)n1ccnn1

1: O1-C2-O3-C4 -13°; C2-O3-C4-N5 -60°; O1-C2-N10-C11 -2° | 0.00
2: O1-C2-O3-C4 13°; C2-O3-C4-N5 -122°; O1-C2-N10-C11 -178° | 1.23
3: O1-C2-O3-C4 0°; C2-O3-C4-N5 91°; O1-C2-N10-C11 -180° | 1.32